Conformers (calculated, gas phase, atoms numbered as in the SMILES, hydrogens last, from a machine-learned potential, ±0.1 kcal/mol):

**CNCOC(=O)[C@H]1NC[C@](Br)([N+](=O)[O-])[C@@H](NO)[C@@H](N)[C@@H]1C**

conformer	shape	ΔE (kcal/mol)
1	C1-N2-C3-O4 63°; N2-C3-O4-C5 -175°; C3-O4-C5-O6 -1°; O4-C5-C7-N8 -67°; C9-C10-N12-O13 44°; hydrogen bond N16-H···N19 2.27 Å	0.00
2	C1-N2-C3-O4 62°; N2-C3-O4-C5 -173°; C3-O4-C5-O6 -2°; O4-C5-C7-N8 -171°; C9-C10-N12-O13 39°; hydrogen bond O17-H···N19 1.95 Å	0.22
3	C1-N2-C3-O4 -157°; N2-C3-O4-C5 -71°; C3-O4-C5-O6 -10°; O4-C5-C7-N8 -167°; C9-C10-N12-O13 -154°; hydrogen bond O17-H···N2 2.24 Å	0.91
4	C1-N2-C3-O4 -152°; N2-C3-O4-C5 -70°; C3-O4-C5-O6 -1°; O4-C5-C7-N8 -176°; C9-C10-N12-O13 41°; hydrogen bond O17-H···N19 1.99 Å	2.99
5	C1-N2-C3-O4 -121°; N2-C3-O4-C5 75°; C3-O4-C5-O6 4°; O4-C5-C7-N8 -159°; C9-C10-N12-O13 -162°	3.38

**N[C@H](CCO)Cc1ccncc1**

conformer	shape	ΔE (kcal/mol)
1	H13-N1-C2-C3 178°; N1-C2-C3-C4 -63°; C2-C3-C4-O5 63°; C3-C4-O5-H20 -41°; N1-C2-C6-C7 -65°; hydrogen bond O5-H···N1 1.98 Å	0.00
2	H13-N1-C2-C3 70°; N1-C2-C3-C4 -72°; C2-C3-C4-O5 56°; C3-C4-O5-H20 56°; N1-C2-C6-C7 -62°; hydrogen bond N1-H···O5 2.28 Å	2.93
3	H13-N1-C2-C3 -53°; N1-C2-C3-C4 70°; C2-C3-C4-O5 -67°; C3-C4-O5-H20 -64°; N1-C2-C6-C7 73°; hydrogen bond N1-H···O5 2.16 Å	3.06
4	H13-N1-C2-C3 -66°; N1-C2-C3-C4 64°; C2-C3-C4-O5 173°; C3-C4-O5-H20 63°; N1-C2-C6-C7 -62°	3.15
5	H13-N1-C2-C3 -56°; N1-C2-C3-C4 165°; C2-C3-C4-O5 75°; C3-C4-O5-H20 178°; N1-C2-C6-C7 60°	3.28

**CO/C(CF)=N/O**

conformer	shape	ΔE (kcal/mol)
1	C1-O2-C3-C4 -180°; O2-C3-C4-F5 0°; C3-N6-O7-H13 -180°	0.00
2	C1-O2-C3-C4 177°; O2-C3-C4-F5 125°; C3-N6-O7-H13 38°	4.37
3	C1-O2-C3-C4 -50°; O2-C3-C4-F5 -35°; C3-N6-O7-H13 -175°	5.86

13
CO/C(CF)=N/O conformer 1, 0.00 kcal/mol
C -1.8710 -0.9723 -0.0161
O -0.6823 -0.7191 0.7333
C 0.2193 0.0516 0.1277
C 1.4714 0.3133 0.9175
F 1.4208 -0.3088 2.1396
N 0.0084 0.5226 -1.0406
O 1.1323 1.2997 -1.4252
H -2.4822 -1.6020 0.6197
H -2.3819 -0.0391 -0.2433
H -1.6300 -1.4800 -0.9475
H 1.5879 1.3853 1.0667
H 2.3336 -0.0548 0.3645
H 0.8736 1.6036 -2.2963

13
CO/C(CF)=N/O conformer 2, 4.37 kcal/mol
C 1.9348 -0.3422 0.8999
O 0.5344 -0.1243 1.0892
C -0.1835 -0.0080 -0.0386
C -1.6508 0.1421 0.2266
F -2.1290 1.2933 -0.3975
N 0.3837 -0.0514 -1.1813
O -0.5052 0.0517 -2.2685
H 2.3521 -0.4189 1.8969
H 2.1013 -1.2569 0.3363
H 2.3732 0.4911 0.3562
H -1.8280 0.2343 1.2931
H -2.1979 -0.7035 -0.1862
H -1.1850 0.6928 -2.0261

13
CO/C(CF)=N/O conformer 3, 5.86 kcal/mol
C -1.1947 -1.2561 0.9549
O -0.8209 -0.9974 -0.3977
C 0.1708 -0.0981 -0.5553
C 0.0844 1.2230 0.1578
F -1.2342 1.6320 0.2280
N 1.1080 -0.4403 -1.3502
O 2.0384 0.6060 -1.5108
H -1.9701 -2.0119 0.9065
H -0.3446 -1.6454 1.5159
H -1.5886 -0.3628 1.4350
H 0.6560 1.9684 -0.3846
H 0.4691 1.1415 1.1749
H 2.6264 0.2411 -2.1744

**CO/C(CF)=N\O**

conformer	shape	ΔE (kcal/mol)
1	C1-O2-C3-C4 -145°; O2-C3-C4-F5 64°; C3-N6-O7-H13 -180°	0.00
2	C1-O2-C3-C4 7°; O2-C3-C4-F5 -64°; C3-N6-O7-H13 179°	0.44
3	C1-O2-C3-C4 13°; O2-C3-C4-F5 -66°; C3-N6-O7-H13 2°	0.79
4	C1-O2-C3-C4 145°; O2-C3-C4-F5 168°; C3-N6-O7-H13 -179°	2.19
5	C1-O2-C3-C4 0°; O2-C3-C4-F5 180°; C3-N6-O7-H13 180°	5.00

13
CO/C(CF)=N\O conformer 1, 0.00 kcal/mol
C -1.6846 0.6888 -0.2079
O -0.7668 0.0050 0.6571
C 0.4773 -0.2398 0.2253
C 1.0268 -1.5400 0.7084
F 0.2772 -2.5855 0.1977
N 1.2670 0.4877 -0.4690
O 0.7231 1.7472 -0.7655
H -2.6694 0.3642 0.1105
H -1.5828 1.7633 -0.1085
H -1.5139 0.3985 -1.2413
H 2.0551 -1.6476 0.3773
H 0.9634 -1.5890 1.7948
H 1.4276 2.1473 -1.2791

13
CO/C(CF)=N\O conformer 2, 0.44 kcal/mol
C -0.0696 1.1754 -1.3703
O -0.8415 0.3475 -0.5017
C -0.2013 -0.3853 0.4191
C 1.2624 -0.2480 0.6758
F 1.9952 -0.6209 -0.4442
N -0.8182 -1.2144 1.1735
O -2.1883 -1.2267 0.8993
H -0.7956 1.7362 -1.9475
H 0.5539 1.8700 -0.8096
H 0.5511 0.5749 -2.0293
H 1.5346 0.7797 0.9137
H 1.5234 -0.9041 1.4997
H -2.5059 -1.8842 1.5214

13
CO/C(CF)=N\O conformer 3, 0.79 kcal/mol
C 0.4335 -1.4813 -0.6616
O 0.9301 -0.2726 -0.0843
C 0.0452 0.6784 0.2968
C -1.4152 0.4130 0.4018
F -1.9583 0.1447 -0.8491
N 0.4564 1.8391 0.6427
O 1.8265 2.0098 0.5777
H 1.3079 -2.0959 -0.8416
H -0.2334 -1.9961 0.0270
H -0.0846 -1.2772 -1.5941
H -1.8865 1.3025 0.8069
H -1.6247 -0.4472 1.0364
H 2.2030 1.1827 0.2414

13
CO/C(CF)=N\O conformer 4, 2.19 kcal/mol
C -0.7436 0.4181 1.6314
O -0.3912 0.8707 0.3165
C 0.2131 0.0190 -0.5328
C -0.2475 0.2916 -1.9352
F 0.5150 -0.3575 -2.8673
N 1.0761 -0.8915 -0.3243
O 1.4719 -0.9678 1.0249
H -1.5503 1.0707 1.9489
H -1.0888 -0.6123 1.5970
H 0.1007 0.4961 2.3063
H -0.1916 1.3656 -2.1117
H -1.2839 -0.0290 -2.0451
H 2.1203 -1.6737 0.9914

**O=C(O)c1ccc2c(Br)c[nH]c2c1**

conformer	shape	ΔE (kcal/mol)
1	O1-C2-O3-H14 0°; O1-C2-C4-C5 180°	0.00
2	O1-C2-O3-H14 0°; O1-C2-C4-C5 1°	0.17
3	O1-C2-O3-H14 173°; O1-C2-C4-C5 162°	5.72
4	O1-C2-O3-H14 169°; O1-C2-C4-C5 -23°	6.82

19
O=C(O)c1ccc2c(Br)c[nH]c2c1 conformer 1, 0.00 kcal/mol
O -2.7464 -2.3788 -0.4014
C -2.6541 -1.1764 -0.3581
O -3.7313 -0.3716 -0.4717
C -1.3875 -0.4308 -0.1806
C -1.3598 0.9794 -0.1411
C -0.1706 1.6595 0.0245
C 1.0124 0.9208 0.1515
C 2.3859 1.2626 0.3257
Br 3.0757 2.9908 0.4531
C 3.1083 0.1041 0.3837
N 2.2479 -0.9594 0.2567
C 0.9643 -0.4911 0.1106
C -0.2288 -1.1831 -0.0545
H -4.4869 -0.9623 -0.5779
H -2.2867 1.5218 -0.2430
H -0.1456 2.7395 0.0554
H 4.1669 -0.0391 0.5068
H 2.5198 -1.9238 0.2483
H -0.2835 -2.2621 -0.0878

19
O=C(O)c1ccc2c(Br)c[nH]c2c1 conformer 2, 0.17 kcal/mol
O 3.7756 -0.7770 -0.1418
C 2.8637 -0.4254 0.5637
O 3.0435 -0.1337 1.8722
C 1.4612 -0.2638 0.1207
C 1.1645 -0.5598 -1.2266
C -0.1175 -0.4333 -1.7157
C -1.1257 0.0006 -0.8441
C -2.5227 0.2479 -0.9849
Br -3.5197 0.0341 -2.5465
C -3.0041 0.6681 0.2228
N -1.9678 0.6958 1.1248
C -0.8111 0.2940 0.5011
C 0.4801 0.1656 1.0031
H 3.9836 -0.2708 2.0397
H 1.9735 -0.8880 -1.8619
H -0.3476 -0.6596 -2.7471
H -4.0036 0.9477 0.5036
H -2.0473 0.9697 2.0852
H 0.7215 0.3880 2.0318

19
O=C(O)c1ccc2c(Br)c[nH]c2c1 conformer 3, 5.72 kcal/mol
O -0.7123 2.7006 2.4612
C -1.1646 1.6058 2.2672
O -2.2046 1.1667 3.0104
C -0.6434 0.6770 1.2206
C -0.9081 -0.7096 1.2289
C -0.4083 -1.5425 0.2471
C 0.3684 -0.9812 -0.7716
C 1.0320 -1.5039 -1.9206
Br 1.0463 -3.2898 -2.4564
C 1.6560 -0.4682 -2.5561
N 1.4156 0.6898 -1.8555
C 0.6334 0.4071 -0.7634
C 0.1400 1.2466 0.2278
H -2.5198 0.3271 2.6650
H -1.4761 -1.1550 2.0357
H -0.6020 -2.6055 0.2660
H 2.2516 -0.4716 -3.4513
H 1.7540 1.5984 -2.1096
H 0.3421 2.3080 0.2546

19
O=C(O)c1ccc2c(Br)c[nH]c2c1 conformer 4, 6.82 kcal/mol
O 0.1877 3.1664 2.2998
C 0.8340 2.4795 1.5602
O 2.1152 2.8154 1.2725
C 0.3067 1.2419 0.9142
C -0.7805 0.6027 1.5458
C -1.3441 -0.5382 1.0161
C -0.8258 -1.0486 -0.1811
C -1.1528 -2.1602 -1.0134
Br -2.5037 -3.4043 -0.6927
C -0.3085 -2.1495 -2.0868
N 0.5426 -1.0753 -1.9677
C 0.2503 -0.3904 -0.8140
C 0.8317 0.7556 -0.2759
H 2.5405 2.0895 0.8084
H -1.1590 1.0386 2.4582
H -2.1725 -1.0302 1.5056
H -0.2502 -2.8233 -2.9225
H 1.2605 -0.8361 -2.6243
H 1.6280 1.2666 -0.8024

**CC(=O)Nc1cc(C(C)=O)no1**

conformer	shape	ΔE (kcal/mol)
1	C1-C2-N4-C5 179°; C2-N4-C5-C6 0°; C6-C7-C8-C9 180°	0.00
2	C1-C2-N4-C5 0°; C2-N4-C5-C6 1°; C6-C7-C8-C9 -179°	1.91
3	C1-C2-N4-C5 1°; C2-N4-C5-C6 -180°; C6-C7-C8-C9 180°	3.00
4	C1-C2-N4-C5 179°; C2-N4-C5-C6 0°; C6-C7-C8-C9 0°	4.05